A relaxed molecule, calculated positions (Å). Atoms in no particular order

Positions:
H1 -1.063 0.417 1.471
H2 -0.604 3.282 1.889
O3 1.335 -0.061 -0.851
H4 2.015 0.423 -0.368
H5 -1.896 -1.254 -2.794
Cl6 -0.699 1.934 3.808
H7 1.010 -2.365 -1.956
C8 -0.274 0.731 0.785
H9 -0.366 -3.494 -2.002
C10 0.223 -2.833 -1.367
H11 -0.749 1.365 0.027
C12 0.132 2.686 2.422
C13 -1.309 -0.619 -2.131
C14 0.385 -0.469 0.121
O15 1.908 1.477 1.433
P16 -0.896 -1.584 -0.625
H17 0.935 3.307 2.804
H18 -0.412 -0.284 -2.649
H19 0.669 -3.436 -0.578
C20 0.705 1.600 1.532
H21 0.876 -1.067 0.899
H22 -1.923 0.243 -1.873

Bonds of each atom but hydrogen, with their lengths:
O3: H4 0.964, C14 1.419
Cl6: C12 1.782
C8: H1 1.092, H11 1.096, C14 1.522, C20 1.507
C10: H7 1.089, H9 1.090, P16 1.834, H19 1.089
C12: H2 1.087, Cl6 1.782, H17 1.085, C20 1.517
C13: H5 1.090, P16 1.836, H18 1.089, H22 1.089
C14: O3 1.419, C8 1.522, P16 1.855, H21 1.097
O15: C20 1.213
P16: C10 1.834, C13 1.836, C14 1.855
C20: C8 1.507, C12 1.517, O15 1.213

Double bond: O15=C20

C14 [C@@H]: H21, O3, C8 clockwise seen from P16

SMILES: CP(C)[C@@H](O)CC(=O)CCl

Atoms in the order of the SMILES: C10, P16, C13, C14, O3, C8, C20, O15, C12, Cl6